Isomers (computed, isolated molecules, 298.15 K, ±0.9 kJ/mol)

**C12H19N3O2**

isomer	relative enthalpy (kJ/mol)
c1n[nH]nc1OC[C@]12CCCC[C@H]1CCOC2	11
c1n[nH]nc1OC[C@]12CCCC[C@@H]1CCOC2	0

**C10H12ClN**

isomer	relative enthalpy (kJ/mol)
CC[C@H]1N[C@@H]1c1ccc(Cl)cc1	1
CC[C@H]1N[C@H]1c1ccc(Cl)cc1	0

**C9H16O3**

isomer	relative enthalpy (kJ/mol)
CO[C@H]1CO[C@H]2OCCCC[C@@H]21	14
CO[C@H]1CO[C@@H]2OCCCC[C@H]21	13
CO[C@H]1CO[C@H]2OCCCC[C@H]21	8
CO[C@H]1CO[C@@H]2OCCCC[C@@H]21	0